Geometry, calculated (gas phase, Å, at the energy minimum)

CSc1ccc2cccc(-c3ccccc3)c2c1, C17H14S

32
CSc1ccc2cccc(-c3ccccc3)c2c1
C 1.2196 2.3006 -0.8312
C 0.2947 0.0855 -1.1584
S -1.2634 -3.6902 -0.9992
H -0.7568 1.2661 4.8866
C 0.8427 1.3682 3.4575
H 1.6139 1.4816 4.2065
H -1.9327 -4.3705 1.1332
C 1.2782 1.3251 -3.0310
C 1.5698 2.3710 -2.1938
H -0.4313 -2.9117 -3.5334
H -1.8949 0.9619 0.7671
C 0.2081 1.1883 1.1272
H -0.5280 -1.1696 0.3867
H -2.5110 1.0121 3.1573
C 0.5818 1.1961 -0.3082
C 0.6439 0.1651 -2.5317
C -1.4885 -3.4492 0.7644
H 2.2236 1.4299 1.8118
H 1.4322 3.1384 -0.1804
H 2.0581 3.2567 -2.5747
H 1.5341 1.3699 -4.0814
C 0.3585 -0.9410 -3.3741
C 1.1873 1.3418 2.1100
C -0.4879 1.2451 3.8401
H -2.1650 -2.6214 0.9672
C -0.2960 -1.1090 -0.6649
C -0.5504 -2.1678 -1.5023
H -0.5356 -3.2863 1.2631
H 0.6187 -0.8773 -4.4226
C -0.2236 -2.0733 -2.8817
C -1.1272 1.0667 1.5225
C -1.4728 1.0972 2.8680

Rotational constants (GHz): 0.478, 0.331, 0.207

O=C(O)C/C=C/c1cccc(CC(=O)O)c1, C12H12O4

28
O=C(O)C/C=C/c1cccc(CC(=O)O)c1
H -0.4701 -1.1941 -2.1367
H -1.8858 -2.0942 -0.8000
C -1.9478 -1.5966 0.1593
C -3.0907 -3.5449 1.2198
C 0.9342 0.7557 0.2500
C 2.2508 3.5545 0.4297
O -2.5029 -4.3433 0.5407
C 2.9586 2.2481 0.1809
H 1.4170 -0.2923 -3.4196
H 3.0050 1.2888 -2.3721
C 2.1789 0.8897 -1.7990
O -3.9140 -3.9085 2.2253
H 3.2927 1.8696 1.1442
H -2.9647 -1.5938 2.0527
H 3.8195 2.4186 -0.4610
O 2.3288 4.3773 -0.6353
H -4.0251 -1.7547 0.6730
H -3.9054 -4.8736 2.2448
C -3.0462 -2.0466 1.0654
C 0.2183 -0.5096 -1.6617
H 1.8089 5.1601 -0.4129
C 2.0098 1.2696 -0.4733
C 1.2822 -0.0002 -2.3878
O 1.6500 3.8405 1.4319
H 0.7947 1.0627 1.2801
H -1.1553 -0.1978 1.4856
C -1.0719 -0.6470 0.5005
C 0.0303 -0.1381 -0.3246

Rotational constants (GHz): 1.217, 0.181, 0.164

C=CCC/N=C(\COC(F)(F)F)OC, C8H12F3NO2

26
C=CCC/N=C(\COC(F)(F)F)OC
O 1.5575 -1.8062 0.3342
F 1.3962 -2.9617 -1.5616
H 0.3934 1.4196 3.2115
H 1.8882 1.7687 -0.6481
H -2.6232 1.9006 -0.6844
N 0.4591 1.0310 0.6331
H -1.2103 1.6779 2.5130
C -0.5816 0.9677 3.0453
H -1.0377 0.6743 3.9841
C 0.9910 1.1539 -0.7105
H -1.0156 0.1636 -2.6235
O -0.4491 -0.2382 2.2952
H -0.2302 -1.3666 -0.6272
H -0.3888 -2.1696 0.9573
H 1.2846 0.1997 -1.1570
C -1.1989 0.9749 -1.9252
F 1.1770 -3.9998 0.3025
C 1.7970 -2.9699 -0.2826
H -0.3749 2.7603 -1.1005
C 0.1682 -1.4347 0.3831
H 0.4673 2.1571 -2.5298
F 3.0964 -3.1943 -0.2570
C 0.0928 -0.0954 1.0703
H -3.2155 0.4266 -1.6311
C -0.0331 1.8572 -1.6070
C -2.4098 1.1031 -1.3842

Rotational constants (GHz): 0.870, 0.410, 0.336